Enthalpies of homolysis of OB(O)C(O)Cl (computed, gas phase, 298.15 K, ±0.4 kcal/mol)

bond: radicals formed, enthalpy of homolysis (kcal/mol)
B-O: [OH] + O[B]C(O)Cl, 151.7
C-B: O[B]O + O[CH]Cl, 98.5
C-O: OB(O)[CH]Cl + [OH], 87.0
C-Cl: O[CH]B(O)O + [Cl], 72.7
O-H: [O]B(O)C(O)Cl + [H], 116.0
C-H: OB(O)[C](O)Cl + [H], 84.8
O-H: [O]C(Cl)B(O)O + [H], 100.2